Acidities, calculated (isolated molecules, 298.15 K, ±0.03 eV):

C#CCc1ccc(-c2ccc(F)cc2)s1:

{"ion_formed": "[C-]#CCc1ccc(-c2ccc(F)cc2)s1", "atom": "C", "deprotonation_enthalpy_ev": 16.108}

C#CCc1ccc(-c2ccc(OC)cc2)s1:

{"ion_formed": "[C-]#CCc1ccc(-c2ccc(OC)cc2)s1", "atom": "C", "deprotonation_enthalpy_ev": 16.215}

C#CCc1ccc(C#C)s1:

{"ion_formed": "[C-]#Cc1ccc(CC#C)s1", "atom": "C", "deprotonation_enthalpy_ev": 15.928}
{"ion_formed": "[C-]#CCc1ccc(C#C)s1", "atom": "C", "deprotonation_enthalpy_ev": 16.130}